Computed reaction energies (gas phase, 298.15 K, ±0.4 to 1 kcal/mol):

reaction: ΔH (kcal/mol)
CP(C)C(CO)C[SiH3] + ClCl = CP(CCl)C(CO)C[SiH3] + Cl: -27.2
CP(C)C(CO)C[SiH3] + C = CCO + CP(C)CC[SiH3]: 3.1
CP(C)C(CO)C[SiH3] = C=C(C[SiH3])P(C)C + O: 6.5
CP(C)C(CO)C[SiH3] = CP(C)C(C=O)C[SiH3] + [H][H]: 15.7
CP(C)C(CO)C[SiH3] + ClCl = CP(C)C(Cl)(CO)C[SiH3] + Cl: -33.0
CP(C)C(CO)C[SiH3] + C = CC(CO)P(C)C + C[SiH3]: -0.1
CC(C)(C)C1CCN(C(C)(C)C)C(=O)C1 + ClCl = CC(C)(C)C1CCN(C(C)(C)CCl)C(=O)C1 + Cl: -30.3
CC(C)(C)C1CCN(C(C)(C)C)C(=O)C1 + ClCl = CC(C)(C)C1CCN(C(C)(C)C)C(=O)C1Cl + Cl: -27.2
CC(C)(C)C1CCN(C(C)(C)C)C(=O)C1 + C = CC + CC(C)N1CCC(C(C)(C)C)CC1=O: 0.4
CC(=O)Oc1ccnc(C(F)(F)F)c1 + O[N+](=O)[O-] = CC(=O)Oc1cc([N+](=O)[O-])nc(C(F)(F)F)c1 + O: -26.1
CC(=O)Oc1ccnc(C(F)(F)F)c1 + ClCl = O=C(CCl)Oc1ccnc(C(F)(F)F)c1 + Cl: -22.0
CC(=O)Oc1ccnc(C(F)(F)F)c1 + O[N+](=O)[O-] = CC(=O)Oc1cc(C(F)(F)F)ncc1[N+](=O)[O-] + O: -23.3
CC(=O)Oc1ccnc(C(F)(F)F)c1 + ClCl = CC(=O)Oc1cc(Cl)nc(C(F)(F)F)c1 + Cl: -29.4
CC(=O)Oc1ccnc(C(F)(F)F)c1 + ClCl = CC(=O)Oc1cc(C(F)(F)F)ncc1Cl + Cl: -26.8
CC(=O)Oc1ccnc(C(F)(F)F)c1 + C = CC + O=COc1ccnc(C(F)(F)F)c1: 10.8
CC(=O)Oc1ccnc(C(F)(F)F)c1 + O = CC(=O)O + Oc1ccnc(C(F)(F)F)c1: -3.9
N#Cc1ccc2cc(-c3ccccc3)oc2c1 + O[N+](=O)[O-] = N#Cc1cc2oc(-c3ccccc3)cc2cc1[N+](=O)[O-] + O: -23.8
N#Cc1ccc2cc(-c3ccccc3)oc2c1 + O = NC(=O)c1ccc2cc(-c3ccccc3)oc2c1: -17.5
N#Cc1ccc2cc(-c3ccccc3)oc2c1 + C = C#N + Cc1ccc2cc(-c3ccccc3)oc2c1: 9.5
N#Cc1ccc2cc(-c3ccccc3)oc2c1 + ClCl = N#Cc1cc2oc(-c3ccccc3)cc2cc1Cl + Cl: -26.7
N#Cc1ccc2cc(-c3ccccc3)oc2c1 + O[N+](=O)[O-] = N#Cc1ccc2c([N+](=O)[O-])c(-c3ccccc3)oc2c1 + O: -23.3
N#Cc1ccc2cc(-c3ccccc3)oc2c1 + ClCl = N#Cc1ccc2cc(-c3ccccc3Cl)oc2c1 + Cl: -26.9
Nc1nc(CO)c[nH]1 + ClCl = Nc1nc(C(O)Cl)c[nH]1 + Cl: -33.8
Nc1nc(CO)c[nH]1 = Nc1nc(C=O)c[nH]1 + [H][H]: 14.5
Nc1nc(CO)c[nH]1 + C = CO + Cc1c[nH]c(N)n1: 5.6
Nc1nc(CO)c[nH]1 + ClCl = Nc1nc(CO)c(Cl)[nH]1 + Cl: -26.1
Nc1nc(CO)c[nH]1 + O[N+](=O)[O-] = Nc1nc(CO)c([N+](=O)[O-])[nH]1 + O: -31.0
OC1COOC1 + ClCl = OC1COOC1Cl + Cl: -32.3
OC1COOC1 = O=C1COOC1 + [H][H]: 16.6
OC1COOC1 = C1=COOC1 + O: 9.5
OC1COOC1 + ClCl = OC1(Cl)COOC1 + Cl: -28.5